## Computed reaction enthalpies from bond strengths (isolated molecules, 298.15 K, bond dissociation enthalpies in kJ/mol, machine-learned potential, ±2 kJ/mol)

CS(=O)(=O)C1C(=O)NC(=O)C1CCl + water, O → CS(=O)(=O)O + O=C1CC(CCl)C(=O)N1; broken S-C in CS(=O)(=O)C1C(=O)NC(=O)C1CCl 278.7, O-H in water, O 496.4; formed S-O in CS(=O)(=O)O 378.3, C-H in O=C1CC(CCl)C(=O)N1 402.6; ΔH 775.1 - 780.9 = -5.8 kJ/mol

COC(=O)CC(=O)O + ammonia, N → COC(=O)CC(N)=O + water, O; broken C-O in COC(=O)CC(=O)O 459.2, N-H in ammonia, N 448.6; formed C-N in COC(=O)CC(N)=O 426.3, O-H in water, O 496.4; ΔH 907.8 - 922.7 = -14.9 kJ/mol

trifluoromethylcyclopropane, FC(F)(F)C1CC1 + hydrogen sulfide, S → mercaptocyclopropane, SC1CC1 + fluoroform, FC(F)F; broken C-C in trifluoromethylcyclopropane, FC(F)(F)C1CC1 460.8, S-H in hydrogen sulfide, S 380.5; formed C-S in mercaptocyclopropane, SC1CC1 349.3, C-H in fluoroform, FC(F)F 446.1; ΔH 841.3 - 795.4 = 45.9 kJ/mol

C=CC(CC(C=C)P(C)C)c1ccco1 + hydrogen chloride, Cl → C=CC(Cl)CC(C=C)c1ccco1 + CPC; broken C-P in C=CC(CC(C=C)P(C)C)c1ccco1 248.0, Cl-H in hydrogen chloride, Cl 431.1; formed C-Cl in C=CC(Cl)CC(C=C)c1ccco1 302.2, P-H in CPC 335.3; ΔH 679.1 - 637.5 = 41.6 kJ/mol